Conformers of N#C[C@@](N)(CB(O)O)c1ccc(N)cc1, calculated (isolated molecules, atoms numbered as in the SMILES, hydrogens last, machine-learned potential, ±0.1 kcal/mol):

conformer	shape	ΔE (kcal/mol)
1	C2-C3-N4-H16 54°; C2-C3-C5-B6 -178°; C3-C5-B6-O7 35°; C5-B6-O7-H20 -4°; C5-B6-O8-H21 -178°; hydrogen bond O7-H···N4 1.96 Å	0.00
2	C2-C3-N4-H16 60°; C2-C3-C5-B6 62°; C3-C5-B6-O7 -150°; C5-B6-O7-H20 -177°; C5-B6-O8-H21 -1°	2.40
3	C2-C3-N4-H16 -62°; C2-C3-C5-B6 -59°; C3-C5-B6-O7 -20°; C5-B6-O7-H20 179°; C5-B6-O8-H21 -3°; hydrogen bond N4-H···O7 2.15 Å	3.05
4	C2-C3-N4-H16 -64°; C2-C3-C5-B6 -64°; C3-C5-B6-O7 43°; C5-B6-O7-H20 5°; C5-B6-O8-H21 3°	4.84